**Calculated effects of one substituent (gas phase, 298.15 K, ±3 kJ/mol)**

**Bond dissociation enthalpy**

{"substituent": "bromo", "molecule": "CC(CBr)OC(=O)CC(F)(F)F", "product": "CC([O])CBr + O=[C]CC(F)(F)F", "bond_dissociation_enthalpy_kj_per_mol": 422}
{"substituent": "chloromethyl", "molecule": "CC(CCCl)OC(=O)CC(F)(F)F", "product": "CC([O])CCCl + O=[C]CC(F)(F)F", "bond_dissociation_enthalpy_kj_per_mol": 423}
{"substituent": "phenyl", "molecule": "CC(Cc1ccccc1)OC(=O)CC(F)(F)F", "product": "CC([O])Cc1ccccc1 + O=[C]CC(F)(F)F", "bond_dissociation_enthalpy_kj_per_mol": 426}
{"substituent": "dimethylphosphino", "molecule": "CC(CP(C)C)OC(=O)CC(F)(F)F", "product": "CC([O])CP(C)C + O=[C]CC(F)(F)F", "bond_dissociation_enthalpy_kj_per_mol": 426}
{"substituent": "phenoxy", "molecule": "CC(COc1ccccc1)OC(=O)CC(F)(F)F", "product": "CC([O])COc1ccccc1 + O=[C]CC(F)(F)F", "bond_dissociation_enthalpy_kj_per_mol": 426}
{"substituent": "allyl", "molecule": "C=CCCC(C)OC(=O)CC(F)(F)F", "product": "C=CCCC(C)[O] + O=[C]CC(F)(F)F", "bond_dissociation_enthalpy_kj_per_mol": 426}
{"substituent": "cyclopropyl", "molecule": "CC(CC1CC1)OC(=O)CC(F)(F)F", "product": "CC([O])CC1CC1 + O=[C]CC(F)(F)F", "bond_dissociation_enthalpy_kj_per_mol": 427}
{"substituent": "acetoxy", "molecule": "CC(=O)OCC(C)OC(=O)CC(F)(F)F", "product": "CC(=O)OCC(C)[O] + O=[C]CC(F)(F)F", "bond_dissociation_enthalpy_kj_per_mol": 431}

**Hydrolysis of the C(=O)-N bond with O**

{"substituent": "fluoro", "molecule": "CC(=O)NCF", "product": "CC(=O)O + NCF", "reaction_enthalpy_kj_per_mol": 2}
{"substituent": "bromo", "molecule": "CC(=O)NCBr", "product": "CC(=O)O + NCBr", "reaction_enthalpy_kj_per_mol": 5}
{"substituent": "acetoxy", "molecule": "CC(=O)NCOC(C)=O", "product": "CC(=O)O + CC(=O)OCN", "reaction_enthalpy_kj_per_mol": 18}
{"substituent": "2-hydroxyethyl", "molecule": "CC(=O)NCCCO", "product": "CC(=O)O + NCCCO", "reaction_enthalpy_kj_per_mol": 19}
{"substituent": "H", "molecule": "CNC(C)=O (N-methylacetamide)", "product": "CC(=O)O + CN", "reaction_enthalpy_kj_per_mol": 24}
{"substituent": "fluoromethyl", "molecule": "CC(=O)NCCF", "product": "CC(=O)O + NCCF", "reaction_enthalpy_kj_per_mol": 24}
{"substituent": "ethyl", "molecule": "CCCNC(C)=O", "product": "CC(=O)O + CCCN", "reaction_enthalpy_kj_per_mol": 26}
{"substituent": "4-aminophenyl", "molecule": "CC(=O)NCc1ccc(N)cc1", "product": "CC(=O)O + NCc1ccc(N)cc1", "reaction_enthalpy_kj_per_mol": 26}